Heats of reaction, calculated (gas phase, 298.15 K, ±0.6 kcal/mol):

| reaction | type | reaction enthalpy (kcal/mol) | ΔG (kcal/mol) |
| --- | --- | --- | --- |
| CCn1cc(Cl)c(S)n1 + Cl = CCn1ccc(S)n1 + ClCl | reverse of the chlorination of the aromatic ring | 26.1 | 25.7 |
| CCn1nc(S)cc1[N+](=O)[O-] + O = CCn1ccc(S)n1 + O[N+](=O)[O-] | reverse of the nitration of the aromatic ring with nitric acid | 24.7 | 22.9 |
| CCn1cc([N+](=O)[O-])c(S)n1 + O = CCn1ccc(S)n1 + O[N+](=O)[O-] | reverse of the nitration of the aromatic ring with nitric acid | 29.2 | 27.2 |
| CC + Cn1ccc(S)n1 = CCn1ccc(S)n1 + C | reverse of the exchange of groups with methane | -4.9 | -3.7 |
| CCn1c(C)ccc1[N+](=O)[O-] + O = CCn1cccc1C + O[N+](=O)[O-] | reverse of the nitration of the aromatic ring with nitric acid | 30.5 | 28.5 |
| CCn1ccc(Cl)c1C + Cl = CCn1cccc1C + ClCl | reverse of the chlorination of the aromatic ring | 28.7 | 28.3 |
| Cc1cccn1C(C)Cl + Cl = CCn1cccc1C + ClCl | reverse of the chlorination of a saturated carbon | 30.8 | 29.9 |
| CC + Cc1cccn1C = CCn1cccc1C + C | reverse of the exchange of groups with methane | -4.5 | -3.1 |